Distorted molecules, calculated positions (Å) and forces (eV/Å, ±0.009). Atoms in the order of the SMILES, hydrogens last

N#Cc1ccc(-n2ccnn2)cc1

Energy above the relaxed shape: 2.459 eV

atom x y z Fx Fy Fz
N1 1.822 0.121 4.791 -0.407 -0.183 -0.348
C2 1.349 0.044 3.728 1.885 0.734 3.190
C3 0.906 0.043 2.453 -2.427 -2.801 -5.377
C4 1.188 0.986 1.450 0.509 1.890 0.736
C5 0.676 1.041 0.145 -2.929 -9.147 4.530
C6 -0.146 -0.170 -0.251 2.523 4.414 4.231
N7 -0.680 -0.145 -1.515 -1.360 -4.343 3.230
C8 -0.526 0.689 -2.456 -0.106 2.060 -4.846
C9 -1.210 0.119 -3.598 1.253 0.050 4.020
N10 -1.709 -1.037 -3.188 -0.642 -1.684 2.527
N11 -1.420 -1.266 -1.783 -0.017 2.245 -5.308
C12 -0.480 -1.096 0.809 -1.240 -1.568 -6.146
C13 0.128 -1.139 1.981 1.265 2.779 3.744
H14 1.800 1.843 1.773 -0.262 -0.383 -0.200
H15 0.854 1.731 -0.486 1.462 4.829 -4.063
H16 0.093 1.570 -2.398 -0.192 -0.076 0.111
H17 -1.356 0.527 -4.547 -0.109 0.315 -1.186
H18 -1.078 -1.961 0.374 0.597 1.114 1.219
H19 -0.164 -1.866 2.723 0.196 -0.246 -0.064

C/C(N)=C/CC(=O)O

Energy above the relaxed shape: 0.942 eV

atom x y z Fx Fy Fz
C1 0.130 -2.066 -1.311 -2.239 -2.460 0.252
C2 0.143 -0.763 -0.776 1.998 5.046 0.435
N3 1.326 0.020 -1.089 -1.829 -0.670 -0.015
C4 -0.833 -0.122 -0.133 -2.719 -1.670 0.282
C5 -0.862 1.319 0.285 -1.725 -0.034 0.939
C6 0.025 1.480 1.522 -5.325 -0.595 -3.413
O7 1.160 1.665 1.460 5.341 0.911 0.459
O8 -0.704 1.328 2.584 1.930 0.385 4.297
H9 -0.857 -2.546 -1.077 0.876 0.293 -0.207
H10 0.880 -2.638 -0.833 0.936 -0.924 0.259
H11 0.243 -2.099 -2.366 0.321 0.089 -0.957
H12 2.099 -0.551 -1.305 0.994 -0.371 -0.146
H13 1.538 0.812 -0.500 -0.010 -0.355 0.117
H14 -1.781 -0.732 0.031 1.307 0.956 -0.116
H15 -1.960 1.635 0.533 2.101 -0.579 -0.454
H16 -0.486 1.940 -0.501 0.273 0.476 -0.457
H17 0.026 1.458 3.314 -2.231 -0.500 -1.273

C#C/C=C/C1CC1

Energy above the relaxed shape: 0.607 eV

atom x y z Fx Fy Fz
C1 0.469 3.798 0.113 0.001 0.028 -0.001
C2 0.413 2.610 -0.094 0.024 -0.025 0.116
C3 0.383 1.208 -0.350 -0.004 -0.284 -0.009
C4 -0.668 0.433 -0.047 -1.029 -1.130 -0.546
C5 -0.839 -1.068 -0.317 8.423 3.206 4.730
C6 -0.247 -1.952 0.838 -0.669 0.109 -1.146
C7 0.500 -1.854 -0.463 -1.457 -0.072 -0.055
H8 0.510 4.843 0.300 -0.006 -0.023 -0.012
H9 1.261 0.780 -0.815 0.004 0.007 -0.068
H10 -1.541 0.897 0.399 0.044 0.145 0.038
H11 -1.623 -1.368 -0.770 -5.230 -2.089 -3.015
H12 -0.819 -2.844 1.038 0.140 -0.177 0.078
H13 0.204 -1.485 1.700 -0.211 0.228 -0.076
H14 0.435 -2.684 -1.149 0.162 -0.163 0.090
H15 1.457 -1.356 -0.445 -0.191 0.243 -0.124